Enthalpies of isomers (calculated, isolated molecules, 298.15 K):

**C11H13NO3 (±0.03 eV)**

isomer	enthalpy above the lowest of these (eV)
O=C(Cc1ccccc1)O/N=C/CCO	1.565
CC(=O)CC(=O)[C@H](O)c1ccc(N)cc1	0.000
COc1ccc(C/N=C/OC(C)=O)cc1	0.697

**C18H31NO3 (±0.014 eV)**

isomer	enthalpy above the lowest of these (eV)
CCC(=O)CC(C)(C)[C@H](C(C)=O)N1CC[C@@]2(C(C)(C)C)O[C@@H]12	0.000
CCC(=O)CC(C)(C)[C@H](C(C)=O)N1CC[C@]2(C(C)(C)C)O[C@H]12	0.014

**C10H16N2O3 (±0.011 eV)**

isomer	enthalpy above the lowest of these (eV)
CC(=O)N[C@H]1CCC(=O)[C@H](NC(C)=O)C1	0.109
CC(=O)N[C@H]1CCC(=O)[C@@H](NC(C)=O)C1	0.000

**C8H11BrO (±0.009 eV)**

isomer	enthalpy above the lowest of these (eV)
C=C(C)[C@H]1CC[C@H](Br)C1=O	0.026
C=C(C)[C@H]1CC[C@@H](Br)C1=O	0.000

**C12H13NO5 (±0.03 eV)**

isomer	enthalpy above the lowest of these (eV)
CC(=O)OC(NC(=O)c1ccccc1)OC(C)=O	0.000
CC(=O)OCNC(=O)c1cccc(OC(C)=O)c1	0.137
COC(=O)CNC(=O)c1cccc(OC(C)=O)c1	0.392
COC(=O)c1cccc(C(=O)NCOC(C)=O)c1	0.116
COC(=O)[C@H](NC(=O)c1ccccc1)OC(C)=O	0.346
COC(=O)CNC(=O)c1cccc(C(=O)OC)c1	0.369

**C16H19NO3S (±0.013 eV)**

isomer	enthalpy above the lowest of these (eV)
CC(C)(C)[C@H]1CSC[C@H]1OC#COC(=O)c1ccncc1	0.007
CC(C)(C)[C@H]1CSC[C@@H]1OC#COC(=O)c1ccncc1	0.000